Calculated bonds broken and formed (isolated molecules, 298.15 K, bond dissociation enthalpies in kJ/mol, from a machine-learned potential, ±2 kJ/mol)

CC#Cn1ccc(=O)cc1 + ClCl -> Cl + CC#Cn1ccc(=O)c(Cl)c1
Broken: H-C in CC#Cn1ccc(=O)cc1 484.9, Cl-Cl in ClCl 242.0
Formed: H-Cl in Cl 431.1, C-Cl in CC#Cn1ccc(=O)c(Cl)c1 407.1
ΔH = 726.9 - 838.2 = -111.3 kJ/mol

CC(=O)Cn1ccc(=O)cc1 + C -> CC(C)=O + Cn1ccc(=O)cc1
Broken: C-C in CC(=O)Cn1ccc(=O)cc1 310.8, C-H in C 438.0
Formed: C-C in CC(C)=O 352.2, C-H in Cn1ccc(=O)cc1 389.3
ΔH = 748.8 - 741.5 = 7.3 kJ/mol

CC(=O)n1ccc(=O)cc1 + ClCl -> Cl + CC(=O)n1ccc(=O)cc1Cl
Broken: H-C in CC(=O)n1ccc(=O)cc1 461.5, Cl-Cl in ClCl 242.0
Formed: H-Cl in Cl 431.1, C-Cl in CC(=O)n1ccc(=O)cc1Cl 354.4
ΔH = 703.5 - 785.5 = -82.0 kJ/mol

CC(C)(C)n1ccc(=O)cc1 + Cl -> CC(C)(C)Cl + O=c1cc[nH]cc1
Broken: C-N in CC(C)(C)n1ccc(=O)cc1 304.3, Cl-H in Cl 431.1
Formed: C-Cl in CC(C)(C)Cl 357.3, N-H in O=c1cc[nH]cc1 381.3
ΔH = 735.4 - 738.6 = -3.2 kJ/mol

CC(C)n1ccc(=O)cc1 + Cl -> CC(C)(Cl)n1ccc(=O)cc1 + [H][H]
Broken: C-H in CC(C)n1ccc(=O)cc1 390.0, Cl-H in Cl 431.1
Formed: C-Cl in CC(C)(Cl)n1ccc(=O)cc1 320.0, H-H in [H][H] 435.4
ΔH = 821.1 - 755.4 = 65.7 kJ/mol